Calculated positions (Å) and forces (kcal/mol/Å, ±0.2), a distorted molecule. Atoms in the order of the SMILES, hydrogens last

# C=C(C)/C=C/OCC(=C)[C@H]1CO1

Energy above the relaxed shape: 50.1 kcal/mol

C1: at (-2.478, -1.767, 1.064); force (-42.9, -97.9, -17.1)
C2: at (-1.809, -0.734, 1.412); force (64.2, 98.1, 5.2)
C3: at (-1.704, -0.228, 2.880); force (-89.6, 6.3, -43.7)
C4: at (-1.105, 0.059, 0.307); force (16.9, 75.4, 176.9)
C5: at (-0.459, 1.242, 0.737); force (2.5, -41.5, -130.3)
O6: at (0.215, 2.075, -0.244); force (-16.0, -33.8, 36.2)
C7: at (0.223, 1.570, -1.634); force (25.2, 56.7, 58.7)
C8: at (1.077, 0.394, -1.838); force (47.0, 94.8, 78.4)
C9: at (0.717, -0.483, -2.661); force (-20.4, -96.7, -83.2)
C10: at (2.407, 0.444, -1.109); force (-65.7, -57.7, -18.3)
C11: at (2.695, -0.592, -0.118); force (-46.0, 42.8, 156.6)
O12: at (3.183, -0.721, -1.282); force (75.0, -30.5, -132.9)
H13: at (-2.974, -2.383, 1.825); force (1.5, 5.2, -9.9)
H14: at (-2.428, -2.202, 0.047); force (-6.4, 12.9, 14.9)
H15: at (-0.702, -0.109, 3.136); force (35.3, -2.4, 20.5)
H16: at (-2.343, -0.936, 3.487); force (28.0, 19.1, -6.0)
H17: at (-2.222, 0.801, 2.916); force (19.4, -33.5, 2.4)
H18: at (-1.228, -0.280, -0.621); force (-2.5, -22.4, -81.8)
H19: at (-0.314, 1.649, 1.697); force (-2.9, 2.1, 20.0)
H20: at (0.605, 2.499, -2.096); force (-5.8, -16.9, -9.5)
H21: at (-0.782, 1.392, -1.830); force (-39.7, -7.1, -25.4)
H22: at (-0.219, -0.491, -3.223); force (4.3, 3.9, 9.4)
H23: at (1.413, -1.272, -2.885); force (0.6, -8.9, -4.1)
H24: at (2.938, 1.307, -1.132); force (32.2, 56.9, 2.0)
H25: at (3.326, -0.292, 0.766); force (-5.0, -11.5, -22.5)
H26: at (1.859, -1.197, 0.167); force (-9.3, -13.3, 3.6)